Electron affinities of radicals, computed (gas phase, 298.15 K, from a machine-learned potential, ±0.7 kcal/mol):

radical                                         anion                                            electron affinity (kcal/mol)
O=S(=O)([C]1CC1)c1ccccn1                        O=S(=O)(c1ccccn1)[C-]1CC1                        53.0
[O]CC(OC1CCC1S(=O)(=O)c1ccccc1Cl)c1ccc[nH]1     O=S(=O)(c1ccccc1Cl)C1CCC1OC(C[O-])c1ccc[nH]1     61.3
O=S(=O)([C]1CCC1OC(CO)c1ccc[nH]1)c1ccccc1Cl     O=S(=O)(c1ccccc1Cl)[C-]1CCC1OC(CO)c1ccc[nH]1     64.5
O=S(=O)(c1ccccc1Cl)C1CCC1OC(CO)C1=CC=C[N]1      O=S(=O)(c1ccccc1Cl)C1CCC1OC(CO)c1ccc[n-]1        67.7
O=S(=O)(C1=CC=C[N]1)c1cccnc1                    O=S(=O)(c1cccnc1)c1ccc[n-]1                      79.3
O=S(=O)(c1ccccc1Cl)N(B(O)O)C1=NN=C(C#CBr)[N]1   O=S(=O)(c1ccccc1Cl)N(B(O)O)c1nnc(C#CBr)[n-]1     93.9
[O]B(O)N(c1nnc(C#CBr)[nH]1)S(=O)(=O)c1ccccc1Cl  O=S(=O)(c1ccccc1Cl)N(B([O-])O)c1nnc(C#CBr)[nH]1  96.2